# Calculated effects of one substituent (gas phase, 298.15 K, from a machine-learned potential, ±2 kJ/mol)

## Bond dissociation enthalpy

substituent,molecule,product,bond dissociation enthalpy (kJ/mol)
mercapto,CN(CF)C(=O)CS,[CH3] + O=C(CS)[N]CF,383.7
acetamido,CC(=O)NCC(=O)N(C)CF,CC(=O)NCC(=O)[N]CF + [CH3],385.8
fluoro,CN(CF)C(=O)CF,[CH3] + O=C(CF)[N]CF,388.0
ethyl,CCCC(=O)N(C)CF,CCCC(=O)[N]CF + [CH3],383.6
formyl,CN(CF)C(=O)CC=O,[CH3] + O=CCC(=O)[N]CF,380.5
nitro,CN(CF)C(=O)C[N+](=O)[O-],[CH3] + O=C(C[N+](=O)[O-])[N]CF,382.7
4-methylphenyl,Cc1ccc(CC(=O)N(C)CF)cc1,Cc1ccc(CC(=O)[N]CF)cc1 + [CH3],381.8
H,CC(=O)N(C)CF,CC(=O)[N]CF + [CH3],384.8
methoxy,COCC(=O)N(C)CF,COCC(=O)[N]CF + [CH3],388.1
carboxy,CN(CF)C(=O)CC(=O)O,[CH3] + O=C(O)CC(=O)[N]CF,383.6
2-furyl,CN(CF)C(=O)Cc1ccco1,[CH3] + O=C(Cc1ccco1)[N]CF,380.7
isopropyl,CC(C)CC(=O)N(C)CF,CC(C)CC(=O)[N]CF + [CH3],383.6

substituent,molecule,product,bond dissociation enthalpy (kJ/mol)
dimethylamino,CC(C)c1ccc(N(C)C)[nH]1,CC(C)c1c[c]c(N(C)C)[nH]1 + [H],499.1
amino,CC(C)c1ccc(N)[nH]1,CC(C)c1c[c]c(N)[nH]1 + [H],498.9
acetamido,CC(=O)Nc1ccc(C(C)C)[nH]1,CC(=O)Nc1[c]cc(C(C)C)[nH]1 + [H],501.2
chloromethyl,CC(C)c1ccc(CCl)[nH]1,CC(C)c1c[c]c(CCl)[nH]1 + [H],499.4
acetoxy,CC(=O)Oc1ccc(C(C)C)[nH]1,CC(=O)Oc1[c]cc(C(C)C)[nH]1 + [H],504.7
methylthio,CSc1ccc(C(C)C)[nH]1,CSc1[c]cc(C(C)C)[nH]1 + [H],500.2
4-methoxyphenyl,COc1ccc(-c2ccc(C(C)C)[nH]2)cc1,COc1ccc(-c2[c]cc(C(C)C)[nH]2)cc1 + [H],497.8
methoxy,COc1ccc(C(C)C)[nH]1,COc1[c]cc(C(C)C)[nH]1 + [H],502.1
methylsulfonyl,CC(C)c1ccc(S(C)(=O)=O)[nH]1,CC(C)c1c[c]c(S(C)(=O)=O)[nH]1 + [H],503.6
benzyl,CC(C)c1ccc(Cc2ccccc2)[nH]1,CC(C)c1c[c]c(Cc2ccccc2)[nH]1 + [H],498.3
silyl,CC(C)c1ccc([SiH3])[nH]1,CC(C)c1c[c]c([SiH3])[nH]1 + [H],495.5
carbamoyl,CC(C)c1ccc(C(N)=O)[nH]1,CC(C)c1c[c]c(C(N)=O)[nH]1 + [H],495.4

## Hydrolysis of the C(=O)-O bond with O

substituent,molecule,product,reaction enthalpy (kJ/mol)
isopropyl,C=C(C)CC(OC(C)=O)C(C)C,C=C(C)CC(O)C(C)C + CC(=O)O,16.7
methyl,C=C(C)CC(C)OC(C)=O,C=C(C)CC(C)O + CC(=O)O,14.1
aminomethyl,C=C(C)CC(CN)OC(C)=O,C=C(C)CC(O)CN + CC(=O)O,10.7
2-furyl,C=C(C)CC(OC(C)=O)c1ccco1,C=C(C)CC(O)c1ccco1 + CC(=O)O,13.0
H,C=C(C)CCOC(C)=O,C=C(C)CCO + CC(=O)O,16.0
acetamido,C=C(C)CC(NC(C)=O)OC(C)=O,C=C(C)CC(O)NC(C)=O + CC(=O)O,-6.3
4-methoxyphenyl,C=C(C)CC(OC(C)=O)c1ccc(OC)cc1,C=C(C)CC(O)c1ccc(OC)cc1 + CC(=O)O,13.8